Proton affinities, computed (gas phase, 298.15 K, ±2 kJ/mol)

C=Cc1nnncc1C:

{"ion_formed": "C=Cc1n[nH+]ncc1C", "atom": "N", "proton_affinity_kj_per_mol": 918.3}
{"ion_formed": "C=Cc1nn[nH+]cc1C", "atom": "N", "proton_affinity_kj_per_mol": 907.8}
{"ion_formed": "C=Cc1[nH+]nncc1C", "atom": "N", "proton_affinity_kj_per_mol": 899.3}

C=Cc1nnns1:

{"ion_formed": "C=Cc1[nH+]nns1", "atom": "N", "proton_affinity_kj_per_mol": 846.8}
{"ion_formed": "C=Cc1n[nH+]ns1", "atom": "N", "proton_affinity_kj_per_mol": 839.1}
{"ion_formed": "C=Cc1nn[nH+]s1", "atom": "N", "proton_affinity_kj_per_mol": 813.5}

C=Cc1scc(C)c1O:

{"ion_formed": "C=Cc1scc(C)c1[OH2+]", "atom": "O", "proton_affinity_kj_per_mol": 755.1}

C=Cc1scnc1F:

{"ion_formed": "C=Cc1sc[nH+]c1F", "atom": "N", "proton_affinity_kj_per_mol": 871.1}